## Computed bond strengths (gas phase, 298.15 K, some bonds left out, machine-learned potential, ±0.5 kcal/mol)

### C=CCC=NCCl

bond,radicals formed,bond dissociation enthalpy (kcal/mol)
C-C,[CH]=C + [CH2]C=NCCl,86.5
C-C,[CH2]C=C + [CH]=NCCl,76.9
C-N,C=CCC=[N] + [CH2]Cl,72.7
C-Cl,[CH2]N=CCC=C + [Cl],71.8
C-H,[CH]=CCC=NCCl + [H],111.8
C-H,C=[C]CC=NCCl + [H],108.5
C-H,C=C[CH]C=NCCl + [H],77.4
C-H,C=CC[C]=NCCl + [H],98.5
C-H,C=CCC=N[CH]Cl + [H],85.2

### CC(C(=O)NCS)C(C)(C)C

bond,radicals formed,bond dissociation enthalpy (kcal/mol)
C-C,[CH3] + CC(C)(C)[CH]C(=O)NCS,83.2
C-C,C[CH]C(C)(C)C + O=[C]NCS,87.6
C-N,CC([C]=O)C(C)(C)C + [NH]CS,96.5
C-N,CC(C([NH])=O)C(C)(C)C + [CH2]S,91.1
C-S,[CH2]NC(=O)C(C)C(C)(C)C + [SH],69.3
C-C,C[CH]C(=O)NCS + C[C](C)C,78.4
C-C,C[C](C)C(C)C(=O)NCS + [CH3],86.5
C-H,[CH2]C(C(=O)NCS)C(C)(C)C + [H],101.6
C-H,C[C](C(=O)NCS)C(C)(C)C + [H],96.5
N-H,CC(C(=O)[N]CS)C(C)(C)C + [H],108.0
C-H,CC(C(=O)N[CH]S)C(C)(C)C + [H],93.6
S-H,CC(C(=O)NC[S])C(C)(C)C + [H],88.4
C-H,[CH2]C(C)(C)C(C)C(=O)NCS + [H],102.0

### C=CC(c1ccc(C)cc1)S(C)=O

bond,radicals formed,bond dissociation enthalpy (kcal/mol)
C-C,[CH]=C + Cc1ccc([CH]S(C)=O)cc1,90.6
C-C,C=C[CH]S(C)=O + Cc1cc[c]cc1,89.4
C-C,C=CC(c1cc[c]cc1)S(C)=O + [CH3],103.7
C-S,C=C[CH]c1ccc(C)cc1 + C[S]=O,33.2
C-S,C=CC([S]=O)c1ccc(C)cc1 + [CH3],55.3
C-H,[CH]=CC(c1ccc(C)cc1)S(C)=O + [H],111.8
C-H,C=[C]C(c1ccc(C)cc1)S(C)=O + [H],107.5
C-H,C=C[C](c1ccc(C)cc1)S(C)=O + [H],81.3
C-H,C=CC(c1[c]cc(C)cc1)S(C)=O + [H],112.8
C-H,C=CC(c1c[c]c(C)cc1)S(C)=O + [H],112.7
C-H,[CH2]c1ccc(C(C=C)S(C)=O)cc1 + [H],89.7
C-H,[CH2]S(=O)C(C=C)c1ccc(C)cc1 + [H],102.0

### O=S(=O)(O)OCCl

bond,radicals formed,bond dissociation enthalpy (kcal/mol)
O-S,O=[S](=O)OCCl + [OH],93.4
O-S,O=[S](=O)O + [O]CCl,80.3
C-O,[O]S(=O)(=O)O + [CH2]Cl,86.4
C-Cl,[CH2]OS(=O)(=O)O + [Cl],84.0
O-H,[O]S(=O)(=O)OCCl + [H],111.4
C-H,O=S(=O)(O)O[CH]Cl + [H],100.3

### CN(C)CC(C)(C)C1C([N+](=O)[O-])CCN1C=NO

bond,radicals formed,bond dissociation enthalpy (kcal/mol)
C-N,[CH3] + C[N]CC(C)(C)C1C([N+](=O)[O-])CCN1C=NO,76.5
C-N,C[N]C + [CH2]C(C)(C)C1C([N+](=O)[O-])CCN1C=NO,78.9
C-C,[CH2]N(C)C + C[C](C)C1C([N+](=O)[O-])CCN1C=NO,76.6
C-C,C[C](CN(C)C)C1C([N+](=O)[O-])CCN1C=NO + [CH3],84.6
C-C,C[C](C)CN(C)C + O=[N+]([O-])C1[CH]N(C=NO)CC1,73.5
C-N,CN(C)CC(C)(C)C1[N]CCC1[N+](=O)[O-] + [CH]=NO,90.7
N-O,CN(C)CC(C)(C)C1C([N+](=O)[O-])CCN1C=[N] + [OH],62.6
C-H,[CH2]N(C)CC(C)(C)C1C([N+](=O)[O-])CCN1C=NO + [H],92.9
C-H,CN(C)[CH]C(C)(C)C1C([N+](=O)[O-])CCN1C=NO + [H],94.0
C-H,[CH2]C(C)(CN(C)C)C1C([N+](=O)[O-])CCN1C=NO + [H],101.0
C-H,CN(C)CC(C)(C)[C]1C([N+](=O)[O-])CCN1C=NO + [H],91.7
C-H,CN(C)CC(C)(C)C1[C]([N+](=O)[O-])CCN1C=NO + [H],94.7
C-H,CN(C)CC(C)(C)C1C([N+](=O)[O-])[CH]CN1C=NO + [H],99.0
C-H,CN(C)CC(C)(C)C1C([N+](=O)[O-])C[CH]N1C=NO + [H],91.5
C-H,CN(C)CC(C)(C)C1C([N+](=O)[O-])CCN1[C]=NO + [H],104.6
O-H,CN(C)CC(C)(C)C1C([N+](=O)[O-])CCN1C=N[O] + [H],87.8

### FC(F)(F)n1cncn1

bond,radicals formed,bond dissociation enthalpy (kcal/mol)
C-F,[F] + F[C](F)n1cncn1,124.9
C-N,F[C](F)F + C1=NC=N[N]1,99.1
C-H,FC(F)(F)n1[c]ncn1 + [H],119.6
C-H,FC(F)(F)n1cn[c]n1 + [H],119.6

### CS(=O)(=O)COCS(C)(=O)=O

bond,radicals formed,bond dissociation enthalpy (kcal/mol)
C-S,[CH3] + CS(=O)(=O)COC[S](=O)=O,71.8
C-S,C[S](=O)=O + [CH2]OCS(C)(=O)=O,67.9
C-O,[CH2]S(C)(=O)=O + CS(=O)(=O)C[O],88.5
C-H,[CH2]S(=O)(=O)COCS(C)(=O)=O + [H],104.8
C-H,CS(=O)(=O)[CH]OCS(C)(=O)=O + [H],97.7